Relaxed molecules, calculated positions (Å). Atoms in the order of the SMILES, hydrogens last

# CC(=O)Oc1cccnc1CC#N

21
CC(=O)Oc1cccnc1CC#N
C 0.670 -2.253 -2.203
C 0.833 -1.053 -1.331
O 1.858 -0.611 -0.893
O -0.388 -0.502 -1.056
C -0.435 0.584 -0.200
C -0.971 1.758 -0.699
C -1.098 2.845 0.152
C -0.682 2.699 1.467
N -0.178 1.565 1.954
C -0.054 0.513 1.141
C 0.561 -0.706 1.786
C -0.037 -1.980 1.389
N -0.486 -2.994 1.064
H 0.172 -3.029 -1.625
H 0.042 -2.013 -3.058
H 1.647 -2.596 -2.527
H -1.274 1.800 -1.735
H -1.507 3.781 -0.197
H -0.759 3.520 2.167
H 1.623 -0.744 1.540
H 0.462 -0.586 2.863

Bonds of each atom but hydrogen, with their lengths:
C1: C2 1.492, H14 1.088, H15 1.088, H16 1.085
C2: C1 1.492, O3 1.199, O4 1.368
O3: C2 1.199
O4: C2 1.368, C5 1.384
C5: O4 1.384, C6 1.384, C10 1.396
C6: C5 1.384, C7 1.386, H17 1.080
C7: C6 1.386, C8 1.387, H18 1.079
C8: C7 1.387, N9 1.333, H19 1.082
N9: C8 1.333, C10 1.335
C10: C5 1.396, N9 1.335, C11 1.510
C11: C10 1.510, C12 1.462, H20 1.091, H21 1.088
C12: C11 1.462, N13 1.156
N13: C12 1.156

# O=C[C@@H]1COC1=O

11
O=C[C@@H]1COC1=O
O 0.705 0.474 2.101
C -0.282 0.554 1.415
C -0.455 -0.205 0.126
C 0.773 -0.885 -0.462
O 0.740 0.033 -1.610
C -0.359 0.674 -1.128
O -0.950 1.589 -1.594
H -1.123 1.209 1.690
H -1.377 -0.783 0.147
H 0.644 -1.909 -0.796
H 1.684 -0.750 0.109

Bonds of each atom but hydrogen, with their lengths:
O1: C2 1.205
C2: O1 1.205, C3 1.506, H8 1.101
C3: C2 1.506, C4 1.522, C6 1.534, H9 1.088
C4: C3 1.522, O5 1.470, H10 1.085, H11 1.084
O5: C4 1.470, C6 1.361
C6: C3 1.534, O5 1.361, O7 1.185
O7: C6 1.185

# OB(O)c1cccnc1O

16
OB(O)c1cccnc1O
O 1.467 -0.203 -2.189
B 0.213 -0.258 -1.659
O -0.915 -0.516 -2.407
C 0.040 -0.021 -0.137
C 1.161 0.238 0.653
C 1.028 0.456 2.015
C -0.253 0.410 2.550
N -1.352 0.167 1.835
C -1.203 -0.043 0.534
O -2.359 -0.284 -0.109
H 1.529 -0.358 -3.132
H -0.787 -0.651 -3.346
H 2.136 0.263 0.184
H 1.880 0.654 2.646
H -0.413 0.575 3.608
H -2.172 -0.425 -1.046

Bonds of each atom but hydrogen, with their lengths:
O1: B2 1.363, H11 0.958
B2: O1 1.363, O3 1.378, C4 1.550
O3: B2 1.378, H12 0.957
C4: B2 1.550, C5 1.396, C9 1.413
C5: C4 1.396, C6 1.386, H13 1.082
C6: C5 1.386, C7 1.389, H14 1.079
C7: C6 1.389, N8 1.333, H15 1.083
N8: C7 1.333, C9 1.326
C9: C4 1.413, N8 1.326, O10 1.345
O10: C9 1.345, H16 0.966

# c1ccc([C@@H]2CC[C@H]([C@H]3CO3)C2)cc1

30
c1ccc([C@@H]2CC[C@H]([C@H]3CO3)C2)cc1
C -0.287 -4.033 0.339
C -0.271 -3.136 -0.726
C -0.227 -1.768 -0.491
C -0.199 -1.270 0.816
C -0.176 0.212 1.070
C -1.402 0.964 0.536
C -0.929 2.413 0.522
C 0.493 2.319 -0.060
C 0.453 2.445 -1.564
C 1.451 1.872 -2.464
O 0.158 1.269 -2.329
C 1.024 0.954 0.428
C -0.212 -2.177 1.873
C -0.256 -3.549 1.640
H -0.324 -5.098 0.154
H -0.296 -3.505 -1.742
H -0.213 -1.078 -1.325
H -0.139 0.369 2.151
H -1.623 0.633 -0.479
H -2.287 0.798 1.150
H -1.572 3.079 -0.054
H -0.886 2.795 1.544
H 1.112 3.143 0.302
H -0.078 3.322 -1.924
H 1.634 2.340 -3.422
H 2.268 1.292 -2.056
H 1.834 1.073 1.146
H 1.410 0.365 -0.402
H -0.191 -1.805 2.890
H -0.267 -4.236 2.476

Bonds of each atom but hydrogen, with their lengths:
C1: C2 1.393, C14 1.388, H15 1.082
C2: C1 1.393, C3 1.389, H16 1.081
C3: C2 1.389, C4 1.399, H17 1.083
C4: C3 1.399, C5 1.504, C13 1.393
C5: C4 1.504, C6 1.534, C12 1.550, H18 1.093
C6: C5 1.534, C7 1.524, H19 1.090, H20 1.090
C7: C6 1.524, C8 1.539, H21 1.090, H22 1.092
C8: C7 1.539, C9 1.510, C12 1.544, H23 1.092
C9: C8 1.510, C10 1.461, O11 1.434, H24 1.087
C10: C9 1.461, O11 1.433, H25 1.082, H26 1.082
O11: C9 1.434, C10 1.433
C12: C5 1.550, C8 1.544, H27 1.089, H28 1.088
C13: C4 1.393, C14 1.392, H29 1.083
C14: C1 1.388, C13 1.392, H30 1.082

C8 [C@H]: H23, C9, C12 anticlockwise seen from C7